## Computed bonds broken and formed (isolated molecules, 298.15 K, bond dissociation enthalpies in kJ/mol, from a machine-learned potential, ±2 kJ/mol)

C=CC(Br)CCC(=O)O + methane, C -> C=CC(C)Br + propionic acid, CCC(=O)O; broken C-C in C=CC(Br)CCC(=O)O 321.5, C-H in methane, C 438.0; formed C-C in C=CC(C)Br 319.2, C-H in propionic acid, CCC(=O)O 426.3; ΔH 759.5 - 745.5 = 14.0 kJ/mol

NCC1CC(C(=O)O)CO1 + methane, C -> CC1CC(C(=O)O)CO1 + methylamine, CN; broken C-C in NCC1CC(C(=O)O)CO1 342.5, C-H in methane, C 438.0; formed C-C in CC1CC(C(=O)O)CO1 365.3, C-H in methylamine, CN 387.8; ΔH 780.5 - 753.1 = 27.4 kJ/mol